Reaction enthalpies from bond strengths (computed, gas phase, 298.15 K, bond dissociation enthalpies in kJ/mol, machine-learned potential, ±2 kJ/mol):

COC(=O)CC(N)CC(=O)OC + hydrogen chloride (Cl) → COC(=O)CCl + COC(=O)CCN: ΔH 59 kJ/mol
  broken: C-C in COC(=O)CC(N)CC(=O)OC 333, Cl-H in hydrogen chloride (Cl) 431
  formed: C-Cl in COC(=O)CCl 319, C-H in COC(=O)CCN 386